**Computed dissociation curves (isolated molecules, molecules kept rigid in the shapes that they have in contact, zero with the same shapes far apart, from a machine-learned potential, ±0.1 kcal/mol)**

**C#CC=N and Clc1ccccc1, H···Cl**

distance (Å): interaction energy (kcal/mol)
2.38: -1.6
2.58: -3.3
2.78: -3.7
2.98: -3.5
3.18: -3.1
3.48: -2.3
3.78: -1.7
4.28: -1.0
4.78: -0.6
5.78: -0.3
6.78: -0.1
8.78: 0.0

**[Cl-] and C1CCCC1, Cl···C**

3.18: -6.0
3.38: -7.7
3.58: -8.1
3.78: -7.8
3.98: -7.2
4.28: -6.1
4.58: -5.0
5.08: -3.6
5.58: -2.5
6.58: -1.3
7.58: -0.7
9.58: -0.3